Electron affinities of radicals, calculated (isolated molecules, 298.15 K, from a machine-learned potential, ±2 kJ/mol)

| radical | anion | electron affinity (kJ/mol) |
| --- | --- | --- |
| [CH2]C(=O)OCC(C(=O)O)C(=O)NCO | [CH2-]C(=O)OCC(C(=O)O)C(=O)NCO | 246.2 |
| CC(=O)OC[C](C(=O)O)C(=O)NCO | CC(=O)OC[C-](C(=O)O)C(=O)NCO | 331.6 |
| CC(=O)OCC(C([O])=O)C(=O)NCO | CC(=O)OCC(C(=O)[O-])C(=O)NCO | 426.5 |
| CC(=O)OCC(C(=O)O)C(=O)[N]CO | CC(=O)OCC(C(=O)O)C(=O)[N-]CO | 407.6 |
| CC(=O)OCC(C(=O)O)C(=O)NC[O] | CC(=O)OCC(C(=O)O)C(=O)NC[O-] | 328.1 |
| [NH]S(=O)(=O)c1cccc(OC(=O)c2cncc(S(N)(=O)=O)c2)c1 | [NH-]S(=O)(=O)c1cccc(OC(=O)c2cncc(S(N)(=O)=O)c2)c1 | 366.7 |
| [NH]S(=O)(=O)c1cncc(C(=O)Oc2cccc(S(N)(=O)=O)c2)c1 | [NH-]S(=O)(=O)c1cncc(C(=O)Oc2cccc(S(N)(=O)=O)c2)c1 | 376.2 |